Calculated enthalpies of isomers (gas phase, 298.15 K)

**C5H10F2N2O (±0.009 eV)**

isomer,ΔH relative to the lowest isomer listed (eV)
CO/C(CC(F)F)=N/CN,0.000
CO/C(CC(F)F)=N\CN,0.175

**C9H15FO (±0.02 eV)**

isomer,ΔH relative to the lowest isomer listed (eV)
CC(C)[C@H]1C[C@H](F)CCC1=O,0.000
CC(=O)C[C@H]1CC[C@H](CF)C1,0.284
CC(C)(C)CC(=O)/C=C/CF,0.851
C=C[C@H](CCO)C[C@H](F)C=C,1.799
C=C(CF)CO/C=C/C(C)C,1.950
C=C[C@H](CF)C[C@@H](C=C)OC,2.142

**C10H18N4O (±0.011 eV)**

isomer,ΔH relative to the lowest isomer listed (eV)
CO[C@@H]1CC[C@H]([C@H](C)n2ncnn2)CC1,0.000
CO[C@@H]1CC[C@@H]([C@H](C)n2ncnn2)CC1,0.008

**C13H17N5O3S (±0.04 eV)**

isomer,ΔH relative to the lowest isomer listed (eV)
CC(C)(C)CC(=O)c1ccncc1S(=O)(=O)Nc1nnc[nH]1,0.000
CS[C@@]1(Oc2nn[nH]n2)CC[C@H](OC(=O)c2ccc[nH]2)CC1,0.177
CC(C)(CS(=O)(=O)[C@H]1CCc2cncnc2C1)c1nnno1,1.100
C=CCNc1cc(S(=O)(=O)c2c[nH]nn2)cc(N)c1CCO,1.541
CN(C)c1ccccc1S(=O)(=O)N[C@H]1CNCc2onnc21,1.766

**C12H15N (±0.01 eV)**

isomer,ΔH relative to the lowest isomer listed (eV)
c1ccc2c(c1)N[C@H]1CCCC[C@@H]21,0.000
c1ccc2c(c1)N[C@H]1CCCC[C@H]21,0.071

**C8H16O2S (±0.009 eV)**

isomer,ΔH relative to the lowest isomer listed (eV)
C[S@](=O)C/C(O)=C/C(C)(C)C,0.000
C[S@](=O)C/C(O)=C\C(C)(C)C,0.167